# Enthalpies of isomers, calculated (isolated molecules, 298.15 K, from a machine-learned potential, ±1.2 kJ/mol)

## C5H3BrN6O

isomer	relative enthalpy (kJ/mol)
Brc1[nH]ncc1/C=N/c1nnon1	0.0
Brc1[nH]ncc1/C=N\c1nnon1	21.4

## C12H20N4S

isomer	relative enthalpy (kJ/mol)
c1ncn(CS[C@@H]2CCC[C@@H]3CCNC[C@H]32)n1	0.0
c1ncn(CS[C@@H]2CCC[C@H]3CCNC[C@@H]32)n1	6.9
c1ncn(CS[C@@H]2CCC[C@H]3CCNC[C@H]32)n1	12.5
c1ncn(CS[C@@H]2CCC[C@@H]3CCNC[C@@H]32)n1	12.6

## C12H14N2O2

isomer	relative enthalpy (kJ/mol)
C=C[C@@H](N/C=C\Cc1ccccc1)[N+](=O)[O-]	0.0
C=C[C@@H](N/C=C/Cc1ccccc1)[N+](=O)[O-]	1.3

## C6H10ClNO2

isomer	relative enthalpy (kJ/mol)
NCC(=O)CCC(=O)CCl	0.0
COCC[C@@](O)(C#N)CCl	61.6
COC(=O)[C@@H]1CCN(Cl)C1	79.7
CON1CC[C@@H](Cl)CC1=O	119.1
O=[N+]([O-])[C@@H]1CCC[C@@H](Cl)C1	184.6
O=[N+]([O-])[C@@H](Cl)CCC1CC1	323.3

## C4H9BSi

isomer	relative enthalpy (kJ/mol)
CC#CBC[SiH3]	0.0
C#CCBC[SiH3]	44.1
C#CCCB[SiH3]	135.0

## C5H8F3NO

isomer	relative enthalpy (kJ/mol)
N[C@@H]1C[C@@H](C(F)(F)F)CO1	0.0
O[C@@]1(C(F)(F)F)CCNC1	17.9
C/N=C(\CC(F)(F)F)OC	51.2
C/N=C(/CO)CC(F)(F)F	51.4
FC(F)(F)[C@@H]1CNCCO1	53.1
ON1CC[C@@H](C(F)(F)F)C1	135.1

## C10H22FNO3Si2

isomer	relative enthalpy (kJ/mol)
C[Si](C)(C)C[Si@@](C)([C@@H](F)CNC(=O)O)[C@H]1CO1	0.0
C[Si](C)(C)C[Si@@](C)([C@@H]1CO1)[C@@H](F)CNC(=O)O	1.3
C[Si](C)(C)C[Si@@](C)([C@H](F)CNC(=O)O)[C@@H]1CO1	1.7
C[Si](C)(C)C[Si@](C)([C@@H]1CO1)[C@@H](F)CNC(=O)O	7.1

## C16H30NO2PS

isomer	relative enthalpy (kJ/mol)
CP(C)[C@@H]1CC[C@@H]([C@H](O)[C@@H]2CCC[C@@H](/C=N/O)CC2)SC1	0.0
CP(C)[C@@H]1CC[C@@H]([C@H](O)[C@H]2CCC[C@@H](/C=N/O)CC2)SC1	0.1
CP(C)[C@@H]1CC[C@H]([C@@H](O)[C@@H]2CCC[C@@H](/C=N\O)CC2)SC1	5.3